Proton affinities, computed (isolated molecules, 298.15 K, ±0.5 kcal/mol)

CNC(=O)OCOC(C)=O:

{"ion_formed": "CNC(=[OH+])OCOC(C)=O", "atom": "O", "proton_affinity_kcal_per_mol": 215.7}

O=[N+]([O-])NC1CCCC1:

{"ion_formed": "O=[N+]([O-])[NH2+]C1CCCC1", "atom": "N", "proton_affinity_kcal_per_mol": 192.1}

CC1(NOC#N)CS1:

{"ion_formed": "CC1([NH2+]OC#N)CS1", "atom": "N", "proton_affinity_kcal_per_mol": 187.8}

C#Cc1nc(SC)cc(N(C)C)n1:

{"ion_formed": "C#Cc1nc(N(C)C)cc(SC)[nH+]1", "atom": "N", "proton_affinity_kcal_per_mol": 233.9}
{"ion_formed": "C#Cc1nc(SC)cc(N(C)C)[nH+]1", "atom": "N", "proton_affinity_kcal_per_mol": 229.4}
{"ion_formed": "C#Cc1nc(SC)cc([NH+](C)C)n1", "atom": "N", "proton_affinity_kcal_per_mol": 216.6}
{"ion_formed": "C#Cc1nc([SH+]C)cc(N(C)C)n1", "atom": "S", "proton_affinity_kcal_per_mol": 201.0}

OCCSCO:

{"ion_formed": "OCCSC[OH2+]", "atom": "O", "proton_affinity_kcal_per_mol": 204.8}
{"ion_formed": "OCC[SH+]CO", "atom": "S", "proton_affinity_kcal_per_mol": 199.3}

COCC(C)(C)[N+](=O)[O-]:

{"ion_formed": "C[OH+]CC(C)(C)[N+](=O)[O-]", "atom": "O", "proton_affinity_kcal_per_mol": 200.0}

C#Cc1nc(OC)c[nH]1:

{"ion_formed": "C#Cc1[nH]cc(OC)[nH+]1", "atom": "N", "proton_affinity_kcal_per_mol": 226.5}
{"ion_formed": "C#Cc1nc([OH+]C)c[nH]1", "atom": "O", "proton_affinity_kcal_per_mol": 188.1}